Proton affinities, computed (gas phase, 298.15 K, from a machine-learned potential, ±2 kJ/mol)

**COOCOc1ccccc1**

ion formed	atom	proton affinity (kJ/mol)
COOC[OH+]c1ccccc1	O	803.9
CO[OH+]COc1ccccc1	O	770.1
C[OH+]OCOc1ccccc1	O	767.2

**C#CCNC(=O)c1cccc(-c2ccccc2)c1**

ion formed	atom	proton affinity (kJ/mol)
C#CCNC(=[OH+])c1cccc(-c2ccccc2)c1	O	909.6

**CC(C)(C)C1(F)NC1F**

ion formed	atom	proton affinity (kJ/mol)
CC(C)(C)C1(F)[NH2+]C1F	N	856.5

**NC(C=O)C(=O)OCC=O**

ion formed	atom	proton affinity (kJ/mol)
[NH3+]C(C=O)C(=O)OCC=O	N	910.9
NC(C=O)C(=O)OCC=[OH+]	O	840.7

**COC(=O)CC(C)CO**

ion formed	atom	proton affinity (kJ/mol)
COC(=[OH+])CC(C)CO	O	902.1

**COc1ccc(C=C=CCC(C)=O)cc1**

ion formed	atom	proton affinity (kJ/mol)
COc1ccc(C=C=CCC(C)=[OH+])cc1	O	873.1
C[OH+]c1ccc(C=C=CCC(C)=O)cc1	O	809.3

**O=C(COc1ccccc1)OO**

ion formed	atom	proton affinity (kJ/mol)
OOC(=[OH+])COc1ccccc1	O	798.9
O=C(C[OH+]c1ccccc1)OO	O	785.1

**CN(C)c1cccc(OCC2CC2)c1**

ion formed	atom	proton affinity (kJ/mol)
C[NH+](C)c1cccc(OCC2CC2)c1	N	956.6
CN(C)c1cccc([OH+]CC2CC2)c1	O	847.1

**Oc1csc(Cc2ccccc2)n1**

ion formed	atom	proton affinity (kJ/mol)
Oc1csc(Cc2ccccc2)[nH+]1	N	930.8
[OH2+]c1csc(Cc2ccccc2)n1	O	737.7

**C=CCSC=Cc1ccc(Cl)cc1**

ion formed	atom	proton affinity (kJ/mol)
C=CC[SH+]C=Cc1ccc(Cl)cc1	S	848.5

**N#CCC1CCC(Cl)C1**

ion formed	atom	proton affinity (kJ/mol)
[NH+]#CCC1CCC(Cl)C1	N	807.9

**COc1ccc(C(=O)C(=O)F)cc1**

ion formed	atom	proton affinity (kJ/mol)
COc1ccc(C(=[OH+])C(=O)F)cc1	O	853.2
COc1ccc(C(=O)C(=[OH+])F)cc1	O	769.0
C[OH+]c1ccc(C(=O)C(=O)F)cc1	O	740.6